**Isomers of C9H16N2O2S3 (calculated, isolated molecules, 298.15 K, from a machine-learned potential, ±1.1 kJ/mol)**

isomer	ΔH relative to the lowest isomer listed (kJ/mol)
CS[C@@H](CN)S(=O)(=O)[C@@H]1CC[C@H](C#N)CS1	12.4
CS[C@@H](CN)S(=O)(=O)[C@H]1CC[C@H](C#N)CS1	12.5
CS[C@@H](CN)S(=O)(=O)[C@H]1CC[C@@H](C#N)CS1	13.4
CS[C@@H](CN)S(=O)(=O)[C@@H]1CC[C@@H](C#N)CS1	0.0